Calculated electron affinities of radicals (gas phase, 298.15 K, from a machine-learned potential, ±2 kJ/mol):

radical                 anion                    electron affinity (kJ/mol)
CS(=O)[CH]O[SiH2]C1CO1  CS(=O)[CH-]O[SiH2]C1CO1  162.4
CN(C)CC(C)(C)[S]        CN(C)CC(C)(C)[S-]        210.5
[C]#Cc1ccc(C(=O)O)o1    [C-]#Cc1ccc(C(=O)O)o1    355.0
C#Cc1ccc(C([O])=O)o1    C#Cc1ccc(C(=O)[O-])o1    372.4